## Computed bond strengths (gas phase, 298.15 K, ±0.02 eV)

### NC(=O)CCCc1ccc([N+](=O)[O-])cc1

bond  radicals formed                                           bond dissociation enthalpy (eV)
C-H   NC(=O)CCCc1c[c]c([N+](=O)[O-])cc1 + [H] (hydrogen atom)   4.999
C-H   NC(=O)CCCc1[c]cc([N+](=O)[O-])cc1 + [H] (hydrogen atom)   4.910
N-H   [NH]C(=O)CCCc1ccc([N+](=O)[O-])cc1 + [H] (hydrogen atom)  4.883
C-C   [CH2]CCC(N)=O + O=[N+]([O-])c1cc[c]cc1                    4.567
C-N   [NH2] (amino radical) + O=[C]CCCc1ccc([N+](=O)[O-])cc1    4.315
C-H   NC(=O)C[CH]Cc1ccc([N+](=O)[O-])cc1 + [H] (hydrogen atom)  4.310
C-H   NC(=O)[CH]CCc1ccc([N+](=O)[O-])cc1 + [H] (hydrogen atom)  4.112
C-H   NC(=O)CC[CH]c1ccc([N+](=O)[O-])cc1 + [H] (hydrogen atom)  3.844
C-C   N[C]=O + [CH2]CCc1ccc([N+](=O)[O-])cc1                    3.843
C-C   [CH2]C(N)=O + [CH2]Cc1ccc([N+](=O)[O-])cc1                3.816
C-C   [CH2]CC(N)=O + [CH2]c1ccc([N+](=O)[O-])cc1                3.396
C-N   NC(=O)CCCc1cc[c]cc1 + O=[N+][O-]                          3.226

### COC(=O)Sc1cc(C#CF)c(B(O)O)nc1C(F)(F)OCCN

bond  radicals formed                                                      bond dissociation enthalpy (eV)
B-O   COC(=O)Sc1cc(C#CF)c([B]O)nc1C(F)(F)OCCN + [OH] (hydroxyl radical)    6.555
C-C   COC(=O)Sc1c[c]c(B(O)O)nc1C(F)(F)OCCN + [C]#CF                        5.948
C-F   [C]#Cc1cc(SC(=O)OC)c(C(F)(F)OCCN)nc1B(O)O + [F] (fluorine atom)      5.606
C-H   COC(=O)Sc1[c]c(C#CF)c(B(O)O)nc1C(F)(F)OCCN + [H] (hydrogen atom)     5.010
O-H   COC(=O)Sc1cc(C#CF)c(B([O])O)nc1C(F)(F)OCCN + [H] (hydrogen atom)     5.006
C-B   COC(=O)Sc1cc(C#CF)[c]nc1C(F)(F)OCCN + O[B]O                          5.006
C-F   COC(=O)Sc1cc(C#CF)c(B(O)O)nc1[C](F)OCCN + [F] (fluorine atom)        4.920
C-C   COC(=O)Sc1[c]nc(B(O)O)c(C#CF)c1 + NCCO[C](F)F                        4.494
N-H   COC(=O)Sc1cc(C#CF)c(B(O)O)nc1C(F)(F)OCC[NH] + [H] (hydrogen atom)    4.414
C-H   [CH2]OC(=O)Sc1cc(C#CF)c(B(O)O)nc1C(F)(F)OCCN + [H] (hydrogen atom)   4.379
C-H   COC(=O)Sc1cc(C#CF)c(B(O)O)nc1C(F)(F)O[CH]CN + [H] (hydrogen atom)    4.309
C-O   COC(=O)Sc1cc(C#CF)c(B(O)O)nc1C([O])(F)F + [CH2]CN                    4.185
C-O   C[O] (methoxy radical) + NCCOC(F)(F)c1nc(B(O)O)c(C#CF)cc1S[C]=O      4.164
C-O   COC(=O)Sc1cc(C#CF)c(B(O)O)nc1[C](F)F + NCC[O]                        4.105
C-H   COC(=O)Sc1cc(C#CF)c(B(O)O)nc1C(F)(F)OC[CH]N + [H] (hydrogen atom)    4.042
C-O   [CH3] (methyl radical) + NCCOC(F)(F)c1nc(B(O)O)c(C#CF)cc1SC([O])=O   3.927
C-N   [CH2]COC(F)(F)c1nc(B(O)O)c(C#CF)cc1SC(=O)OC + [NH2] (amino radical)  3.884
C-S   COC(=O)[S] + NCCOC(F)(F)c1[c]cc(C#CF)c(B(O)O)n1                      3.855
C-C   [CH2]OC(F)(F)c1nc(B(O)O)c(C#CF)cc1SC(=O)OC + [CH2]N                  3.779
C-S   CO[C]=O + NCCOC(F)(F)c1nc(B(O)O)c(C#CF)cc1[S]                        3.276

### O=C(O)CCCCC[N+](=O)[O-]

bond  radicals formed                                   bond dissociation enthalpy (eV)
O-H   [O]C(=O)CCCCC[N+](=O)[O-] + [H] (hydrogen atom)   4.776
C-O   O=[C]CCCCC[N+](=O)[O-] + [OH] (hydroxyl radical)  4.763
C-H   O=C(O)C[CH]CCC[N+](=O)[O-] + [H] (hydrogen atom)  4.359
C-H   O=C(O)CCC[CH]C[N+](=O)[O-] + [H] (hydrogen atom)  4.347
C-H   O=C(O)CC[CH]CC[N+](=O)[O-] + [H] (hydrogen atom)  4.299
C-H   O=C(O)CCCC[CH][N+](=O)[O-] + [H] (hydrogen atom)  4.185
C-H   O=C(O)[CH]CCCC[N+](=O)[O-] + [H] (hydrogen atom)  4.094
C-C   O=[C]O + [CH2]CCCC[N+](=O)[O-]                    4.075
C-C   [CH2]CCC(=O)O + [CH2]C[N+](=O)[O-]                3.961
C-C   [CH2]CCCC(=O)O + [CH2][N+](=O)[O-]                3.956
C-C   [CH2]CC(=O)O + [CH2]CC[N+](=O)[O-]                3.912
C-C   [CH2]C(=O)O + [CH2]CCC[N+](=O)[O-]                3.750
C-N   [CH2]CCCCC(=O)O + O=[N+][O-]                      2.721

### CCC#CCSC

bond  radicals formed                       bond dissociation enthalpy (eV)
C-C   [CH2]C (ethyl radical) + [C]#CCSC     5.386
C-C   [C]#CCC + [CH2]SC                     5.020
C-H   [CH2]CC#CCSC + [H] (hydrogen atom)    4.440
C-H   [CH2]SCC#CCC + [H] (hydrogen atom)    4.093
C-H   C[CH]C#CCSC + [H] (hydrogen atom)     3.820
C-H   CCC#C[CH]SC + [H] (hydrogen atom)     3.573
C-C   [CH3] (methyl radical) + [CH2]C#CCSC  3.396
C-S   CCC#CC[S] + [CH3] (methyl radical)    3.253
C-S   [CH2]C#CCC + C[S]                     2.635

### CN(C)C(CN)C(=O)NCC1CC1

bond  radicals formed                                    bond dissociation enthalpy (eV)
N-H   CN(C)C(CN)C(=O)[N]CC1CC1 + [H] (hydrogen atom)     4.822
C-H   CN(C)C(CN)C(=O)NCC1[CH]C1 + [H] (hydrogen atom)    4.722
C-H   CN(C)C(CN)C(=O)NC[C]1CC1 + [H] (hydrogen atom)     4.669
N-H   CN(C)C(C[NH])C(=O)NCC1CC1 + [H] (hydrogen atom)    4.362
C-N   CN(C)C([C]=O)CN + [NH]CC1CC1                       4.256
C-N   CN(C)C(CN)C([NH])=O + [CH2]C1CC1                   4.240
C-H   CN(C)C(CN)C(=O)N[CH]C1CC1 + [H] (hydrogen atom)    4.025
C-H   [CH2]N(C)C(CN)C(=O)NCC1CC1 + [H] (hydrogen atom)   4.024
C-C   [CH2]NC(=O)C(CN)N(C)C + [CH]1CC1                   3.990
C-H   CN(C)C([CH]N)C(=O)NCC1CC1 + [H] (hydrogen atom)    3.977
C-H   CN(C)[C](CN)C(=O)NCC1CC1 + [H] (hydrogen atom)     3.842
C-N   [CH2]C(C(=O)NCC1CC1)N(C)C + [NH2] (amino radical)  3.768
C-C   CN(C)[CH]CN + O=[C]NCC1CC1                         3.557
C-N   [CH3] (methyl radical) + C[N]C(CN)C(=O)NCC1CC1     3.345
C-N   C[N]C + NC[CH]C(=O)NCC1CC1                         3.299
C-C   CN(C)[CH]C(=O)NCC1CC1 + [CH2]N                     3.008

### COC(CCN)OC

bond  radicals formed                        bond dissociation enthalpy (eV)
C-H   COC([CH]CN)OC + [H] (hydrogen atom)    4.330
N-H   COC(CC[NH])OC + [H] (hydrogen atom)    4.305
C-H   [CH2]OC(CCN)OC + [H] (hydrogen atom)   4.174
C-H   CO[C](CCN)OC + [H] (hydrogen atom)     4.127
C-H   COC(C[CH]N)OC + [H] (hydrogen atom)    3.971
C-C   CO[CH]OC + [CH2]CN                     3.860
C-O   C[O] (methoxy radical) + CO[CH]CCN     3.837
C-N   [CH2]CC(OC)OC + [NH2] (amino radical)  3.696
C-C   [CH2]C(OC)OC + [CH2]N                  3.614
C-O   [CH3] (methyl radical) + COC([O])CCN   3.549

### CCc1cnc2cc(SC)c3cccc(C(C)(C)C)c3c2n1

bond  radicals formed                                                   bond dissociation enthalpy (eV)
C-H   CCc1cnc2[c]c(SC)c3cccc(C(C)(C)C)c3c2n1 + [H] (hydrogen atom)      4.933
C-H   CCc1cnc2cc(SC)c3c[c]cc(C(C)(C)C)c3c2n1 + [H] (hydrogen atom)      4.886
C-H   CCc1cnc2cc(SC)c3[c]ccc(C(C)(C)C)c3c2n1 + [H] (hydrogen atom)      4.842
C-H   CCc1cnc2cc(SC)c3cc[c]c(C(C)(C)C)c3c2n1 + [H] (hydrogen atom)      4.699
C-H   CCc1[c]nc2cc(SC)c3cccc(C(C)(C)C)c3c2n1 + [H] (hydrogen atom)      4.606
C-H   [CH2]Cc1cnc2cc(SC)c3cccc(C(C)(C)C)c3c2n1 + [H] (hydrogen atom)    4.442
C-C   [CH2]C (ethyl radical) + CSc1cc2nc[c]nc2c2c(C(C)(C)C)cccc12       4.275
C-H   [CH2]C(C)(C)c1cccc2c(SC)cc3ncc(CC)nc3c12 + [H] (hydrogen atom)    4.254
C-H   [CH2]Sc1cc2ncc(CC)nc2c2c(C(C)(C)C)cccc12 + [H] (hydrogen atom)    4.149
C-H   C[CH]c1cnc2cc(SC)c3cccc(C(C)(C)C)c3c2n1 + [H] (hydrogen atom)     3.803
C-S   CCc1cnc2c[c]c3cccc(C(C)(C)C)c3c2n1 + C[S]                         3.749
C-C   CCc1cnc2cc(SC)c3ccc[c]c3c2n1 + C[C](C)C (tert-butyl radical)      3.703
C-C   [CH3] (methyl radical) + [CH2]c1cnc2cc(SC)c3cccc(C(C)(C)C)c3c2n1  3.353
C-C   CCc1cnc2cc(SC)c3cccc([C](C)C)c3c2n1 + [CH3] (methyl radical)      3.008
C-S   CCc1cnc2cc([S])c3cccc(C(C)(C)C)c3c2n1 + [CH3] (methyl radical)    2.923